Distorted molecules, calculated positions (Å) and forces (eV/Å, ±0.009). Atoms in the order of the SMILES, hydrogens last

# CC#C[C@](N)(C#N)COC

Energy above the relaxed shape: 0.388 eV

atom x y z Fx Fy Fz
C1 2.230 -2.312 -2.189 -0.215 -0.250 -2.859
C2 1.434 -1.280 -1.600 -0.372 0.315 0.482
C3 0.751 -0.443 -1.072 0.171 0.069 -0.305
C4 -0.045 0.605 -0.463 -2.429 -1.320 0.746
N5 -1.339 0.755 -1.189 1.595 -0.035 -2.035
C6 0.699 1.839 -0.377 0.771 0.923 0.467
N7 1.321 2.810 -0.266 -0.199 -0.154 -0.134
C8 -0.495 0.089 0.957 2.714 1.779 0.017
O9 -1.263 1.108 1.530 -0.586 -0.760 0.628
C10 -1.677 0.725 2.865 0.497 2.545 -1.138
H11 2.563 -3.039 -1.501 0.314 -0.743 0.835
H12 1.646 -2.836 -3.017 0.600 0.543 1.143
H13 3.099 -1.883 -2.713 -0.199 -0.115 0.357
H14 -1.083 1.108 -2.144 -0.647 -0.457 1.158
H15 -1.898 1.455 -0.752 -0.245 0.565 0.478
H16 -1.002 -0.838 0.836 -0.535 -0.723 -0.142
H17 0.472 -0.041 1.533 -1.018 -0.164 -0.295
H18 -2.206 -0.177 2.871 -0.781 -1.363 -0.048
H19 -0.802 0.691 3.476 0.577 -0.287 0.602
H20 -2.296 1.562 3.201 -0.015 -0.366 0.041

# CP(C)/C=C/C=C\S

Energy above the relaxed shape: 5.794 eV

atom x y z Fx Fy Fz
C1 -2.583 -0.076 -1.390 -2.147 -17.762 7.266
P2 -1.830 -0.283 0.352 1.379 2.467 -1.059
C3 -1.954 -1.962 0.804 -2.517 -2.507 -3.710
C4 -0.042 -0.349 -0.140 -0.773 2.867 2.155
C5 0.782 0.627 0.402 5.003 -13.098 -11.605
C6 2.158 0.560 -0.168 2.576 5.889 4.545
C7 3.202 1.481 0.282 -17.419 -2.949 3.919
S8 2.927 2.731 1.533 -3.561 -1.752 0.013
H9 -2.135 -0.966 -1.973 -0.636 1.478 0.467
H10 -2.377 0.676 -1.727 3.572 14.774 -6.515
H11 -3.605 -0.354 -1.221 -0.752 0.516 -0.391
H12 -1.671 -2.669 -0.051 0.291 0.748 1.327
H13 -1.518 -2.149 1.709 1.534 -0.544 2.038
H14 -3.006 -2.232 0.921 -0.223 0.154 0.251
H15 0.355 -1.032 -0.857 0.133 -0.545 -0.359
H16 0.542 1.280 0.924 -4.004 10.393 8.690
H17 2.554 -0.065 -0.860 0.166 -2.278 -2.062
H18 4.030 1.590 0.063 14.106 0.734 -4.750
H19 4.068 3.184 1.422 3.273 1.416 -0.220

# C=C(C)C(=O)CN(C)C

Energy above the relaxed shape: 1.559 eV

atom x y z Fx Fy Fz
C1 -1.664 -1.003 1.039 4.608 1.076 -2.288
C2 -1.747 -0.321 -0.119 -0.423 -1.000 -0.105
C3 -3.097 0.082 -0.659 -0.402 3.059 1.638
C4 -0.558 -0.081 -1.004 -2.718 2.201 -3.544
O5 -0.846 0.506 -2.109 1.271 -1.629 2.909
C6 0.837 -0.507 -0.740 -1.608 -1.916 2.187
N7 1.289 0.021 0.538 1.460 0.620 0.058
C8 1.422 1.518 0.498 -2.584 -2.102 -7.118
C9 2.641 -0.581 0.761 -0.763 6.084 2.284
H10 -0.626 -1.238 1.351 -0.967 -0.028 0.170
H11 -2.444 -1.222 1.624 -2.835 -0.807 1.995
H12 -3.415 -0.323 -1.594 0.110 -0.553 -0.510
H13 -3.885 -0.081 0.148 0.963 0.037 -1.123
H14 -3.061 1.241 -0.831 -0.183 -2.013 0.228
H15 1.425 -0.243 -1.569 1.000 0.337 -1.233
H16 0.764 -1.652 -0.611 0.425 1.530 -0.378
H17 0.408 1.971 0.232 1.116 -0.652 0.676
H18 2.036 1.801 -0.474 -0.554 -0.258 2.013
H19 1.759 1.910 1.335 1.825 1.601 3.880
H20 2.518 -1.552 0.873 -0.191 -4.585 0.357
H21 2.987 -0.104 1.739 -0.191 -0.947 -1.110
H22 3.345 -0.270 0.028 0.641 -0.055 -0.986

# C=C(C)/C=C(/C(N)=O)C1CC1

Energy above the relaxed shape: 1.186 eV

atom x y z Fx Fy Fz
C1 1.161 -0.184 2.167 0.381 -2.114 -0.842
C2 1.449 -0.878 0.947 -0.784 1.494 6.150
C3 2.088 -2.223 0.927 -0.262 -0.155 0.853
C4 1.194 -0.203 -0.216 0.727 1.221 -5.701
C5 0.160 0.585 -0.617 1.559 -1.289 -1.850
C6 0.316 1.118 -2.116 0.536 -0.760 1.981
N7 -0.662 1.976 -2.462 0.367 0.648 -1.690
O8 1.277 0.825 -2.811 -0.696 0.333 0.187
C9 -1.055 0.815 0.136 0.054 2.537 0.299
C10 -2.377 0.312 -0.327 -3.362 1.487 -3.189
C11 -1.837 -0.214 0.865 1.231 -0.338 2.317
H12 0.673 0.809 2.273 0.577 -0.827 -0.645
H13 1.353 -0.691 3.151 -0.051 0.458 -1.127
H14 2.278 -2.556 1.956 -0.130 0.036 -0.282
H15 3.053 -2.142 0.447 0.120 -0.299 -0.473
H16 1.419 -2.956 0.450 0.510 0.222 -0.079
H17 1.961 -0.375 -1.099 -1.413 0.368 1.767
H18 -0.657 2.379 -3.402 0.104 -0.446 0.688
H19 -1.508 2.025 -1.959 -0.610 -0.031 0.627
H20 -1.019 1.853 0.543 -0.607 -0.860 -0.036
H21 -3.269 0.991 -0.206 1.084 -0.664 -0.325
H22 -2.458 -0.318 -1.256 0.309 0.652 1.156
H23 -1.407 -1.156 0.766 0.521 -1.569 0.286
H24 -2.214 0.048 1.841 -0.167 -0.104 -0.072

# C[C@H]1C(=O)OC[C@H]1C#N

Energy above the relaxed shape: 3.024 eV

atom x y z Fx Fy Fz
C1 1.368 0.651 0.572 4.732 0.741 -0.876
C2 0.694 -0.225 -0.458 0.183 5.904 -3.608
C3 0.660 -1.640 -0.197 0.700 -0.885 0.874
O4 1.572 -2.474 -0.269 -3.220 1.937 0.314
O5 -0.612 -1.757 0.267 -0.245 -4.068 0.530
C6 -1.451 -0.646 0.301 2.460 2.498 4.837
C7 -0.862 0.381 -0.571 2.422 -9.638 -4.993
C8 -1.087 1.652 -0.427 -3.186 12.586 1.373
N9 -1.428 2.827 -0.325 1.914 -5.872 -0.433
H10 2.464 0.170 0.629 -2.142 1.243 0.325
H11 1.571 1.843 0.366 -1.004 -3.219 0.091
H12 0.910 0.521 1.515 -0.411 0.067 1.143
H13 1.091 -0.028 -1.494 0.143 -0.207 1.174
H14 -2.414 -0.950 0.171 -2.488 -0.729 -0.620
H15 -1.358 -0.115 1.377 -0.497 -1.610 -1.745
H16 -1.193 -0.002 -1.648 0.639 1.252 1.613

# C#CC[C@H](C=C)C[C@@H](F)C=C

Energy above the relaxed shape: 0.810 eV

atom x y z Fx Fy Fz
C1 -1.128 0.923 3.287 1.148 1.269 -3.512
C2 -0.760 1.382 2.197 -0.781 -1.403 3.162
C3 -0.333 1.962 0.943 0.208 3.656 1.321
C4 -0.354 1.074 -0.214 0.335 -1.293 -1.285
C5 -1.740 0.577 -0.484 1.194 0.919 -1.801
C6 -2.349 0.711 -1.663 1.812 0.324 0.595
C7 0.648 -0.090 0.024 -1.970 0.883 3.132
C8 0.829 -0.919 -1.108 0.460 -2.957 -2.441
F9 1.361 -0.152 -2.153 0.166 0.155 -0.178
C10 1.756 -2.113 -0.947 1.169 -0.885 -0.052
C11 2.295 -2.620 0.191 -3.231 4.040 -0.315
H12 -1.432 0.389 4.126 -0.295 -0.318 0.873
H13 0.681 2.459 1.065 -0.984 -0.736 -0.026
H14 -1.031 2.844 0.783 0.694 -0.877 -0.060
H15 -0.041 1.653 -1.087 0.152 -0.147 0.051
H16 -2.211 0.096 0.297 -1.045 -0.991 1.578
H17 -3.272 0.275 -1.777 -2.074 -0.674 -0.489
H18 -1.864 1.162 -2.515 0.000 0.115 -0.015
H19 1.580 0.288 0.385 0.764 0.468 -0.002
H20 0.272 -0.704 0.907 0.191 0.585 -1.104
H21 -0.104 -1.340 -1.531 0.138 0.439 0.405
H22 2.038 -2.570 -1.915 -0.252 0.314 0.588
H23 2.963 -3.376 0.261 1.745 -2.238 -0.065
H24 1.985 -2.089 1.113 0.455 -0.651 -0.358